Geometry and vibrations (computed, gas phase, Å, at the energy minimum)

C1C[C@H]2CNNCC[C@H]2CN1, C8H17N3

Harmonic vibrations (cm^-1): 88, 147, 165, 264, 275, 300, 331, 377, 403, 453, 465, 525, 537, 582, 649, 755, 787, 798, 849, 858, 880, 901, 920, 952, 967, 999, 1012, 1038, 1059, 1081, 1088, 1122, 1149, 1169, 1176, 1202, 1217, 1251, 1264, 1276, 1295, 1318, 1328, 1350, 1358, 1364, 1372, 1388, 1392, 1406, 1409, 1422, 1476, 1479, 1482, 1488, 1488, 1497, 1498, 1501, 1528, 2936, 3002, 3008, 3011, 3018, 3023, 3036, 3039, 3050, 3055, 3065, 3076, 3087, 3090, 3395, 3502, 3553
Zero-point energy: 163.1 kcal/mol
Entropy at 298.15 K (vibrations below 60 cm^-1 counted as 60): 394.3 J/(mol K)
Rotational constants (GHz): 2.049, 0.845, 0.687

28
C1C[C@H]2CNNCC[C@H]2CN1
C 0.563 -2.141 -1.533
C 1.332 -1.026 -0.834
C 0.679 -0.623 0.488
C 1.478 0.521 1.129
N 0.685 1.397 1.984
N 0.135 2.520 1.301
C -1.121 2.194 0.644
C -1.095 1.036 -0.355
C -0.815 -0.317 0.305
C -1.472 -1.483 -0.443
N -0.852 -1.837 -1.714
H 1.001 -2.361 -2.506
H 0.624 -3.057 -0.938
H 1.374 -0.155 -1.497
H 2.368 -1.333 -0.657
H 0.730 -1.487 1.159
H 2.281 0.094 1.732
H 1.961 1.111 0.335
H 1.262 1.774 2.721
H 0.799 2.834 0.594
H -1.447 3.106 0.141
H -1.848 1.972 1.427
H -2.076 0.999 -0.839
H -0.371 1.252 -1.147
H -1.265 -0.283 1.301
H -1.431 -2.375 0.189
H -2.526 -1.263 -0.619
H -0.951 -1.069 -2.367

C1C[C@H]2CNNCC[C@@H]2CN1, C8H17N3

Harmonic vibrations (cm^-1): 107, 120, 194, 213, 290, 315, 338, 352, 367, 441, 460, 485, 542, 584, 608, 767, 784, 800, 821, 875, 894, 902, 945, 959, 992, 1012, 1016, 1033, 1073, 1093, 1106, 1142, 1156, 1168, 1174, 1193, 1214, 1250, 1267, 1280, 1289, 1309, 1326, 1341, 1360, 1368, 1386, 1387, 1395, 1401, 1406, 1410, 1478, 1483, 1486, 1490, 1497, 1499, 1500, 1505, 1530, 2915, 2966, 2999, 3007, 3012, 3020, 3025, 3038, 3054, 3060, 3068, 3076, 3087, 3089, 3438, 3505, 3532
Zero-point energy: 163.1 kcal/mol
Entropy at 298.15 K (vibrations below 60 cm^-1 counted as 60): 395.8 J/(mol K)
Rotational constants (GHz): 2.058, 0.827, 0.638

28
C1C[C@H]2CNNCC[C@@H]2CN1
C 1.851 -1.917 -0.860
C 1.455 -1.376 0.507
C 0.079 -0.712 0.475
C -0.252 -0.191 1.868
N -1.512 0.536 1.952
N -1.392 1.882 1.503
C -1.802 2.029 0.111
C -1.406 0.890 -0.827
C 0.010 0.347 -0.634
C 0.497 -0.262 -1.954
N 1.800 -0.909 -1.911
H 1.168 -2.722 -1.146
H 2.854 -2.342 -0.833
H 1.463 -2.181 1.248
H 2.201 -0.640 0.828
H -0.667 -1.477 0.223
H 0.584 0.440 2.216
H -0.313 -1.042 2.551
H -1.804 0.583 2.917
H -0.422 2.171 1.595
H -2.886 2.152 0.080
H -1.362 2.968 -0.233
H -2.109 0.064 -0.708
H -1.522 1.252 -1.853
H 0.692 1.171 -0.374
H -0.232 -1.013 -2.276
H 0.516 0.509 -2.725
H 2.513 -0.211 -1.737

CS(=O)(=O)/C=C/OCc1ccco1, C8H10O4S

Harmonic vibrations (cm^-1): 25, 36, 51, 101, 143, 157, 204, 222, 286, 314, 336, 346, 397, 425, 510, 524, 585, 609, 639, 748, 760, 768, 801, 834, 883, 889, 900, 946, 967, 976, 986, 1004, 1005, 1038, 1108, 1170, 1178, 1216, 1238, 1262, 1268, 1331, 1351, 1353, 1375, 1399, 1437, 1462, 1462, 1502, 1537, 1638, 1669, 3060, 3061, 3138, 3165, 3176, 3215, 3232, 3260, 3271, 3294
Zero-point energy: 110.4 kcal/mol
Entropy at 298.15 K (vibrations below 60 cm^-1 counted as 60): 469.4 J/(mol K)
Rotational constants (GHz): 1.258, 0.415, 0.361

23
CS(=O)(=O)/C=C/OCc1ccco1
C 0.450 2.908 -0.921
S -0.803 2.708 0.309
O -0.345 3.371 1.494
O -2.058 3.071 -0.285
C -0.804 0.996 0.618
C -1.859 0.282 0.203
O -2.087 -1.024 0.389
C -1.097 -1.765 1.109
C 0.168 -1.936 0.345
C 0.456 -2.480 -0.865
C 1.865 -2.315 -1.054
C 2.322 -1.691 0.058
O 1.302 -1.447 0.923
H 0.138 2.405 -1.831
H 0.546 3.979 -1.083
H 1.384 2.500 -0.543
H 0.042 0.615 1.167
H -2.664 0.759 -0.337
H -1.573 -2.723 1.296
H -0.885 -1.280 2.063
H -0.249 -2.935 -1.537
H 2.454 -2.626 -1.897
H 3.296 -1.373 0.380

CS(=O)(=O)/C=C\OCc1ccco1, C8H10O4S

Harmonic vibrations (cm^-1): 36, 53, 59, 78, 116, 197, 214, 220, 238, 285, 326, 345, 402, 449, 506, 548, 609, 626, 668, 714, 730, 751, 753, 833, 855, 899, 906, 951, 956, 978, 982, 1006, 1033, 1068, 1100, 1136, 1167, 1174, 1233, 1248, 1271, 1321, 1350, 1370, 1382, 1401, 1444, 1459, 1468, 1508, 1550, 1645, 1682, 3030, 3062, 3111, 3146, 3168, 3182, 3239, 3249, 3266, 3294
Zero-point energy: 110.1 kcal/mol
Entropy at 298.15 K (vibrations below 60 cm^-1 counted as 60): 472.4 J/(mol K)
Rotational constants (GHz): 1.690, 0.374, 0.340

23
CS(=O)(=O)/C=C\OCc1ccco1
C 2.337 -1.014 -2.325
S 0.684 -1.582 -2.096
O 0.518 -2.797 -2.839
O -0.193 -0.473 -2.337
C 0.597 -2.028 -0.404
C 0.735 -1.156 0.597
O 1.120 0.118 0.398
C 0.727 1.021 1.427
C -0.731 1.298 1.326
C -1.637 1.090 0.340
C -2.883 1.580 0.855
C -2.628 2.043 2.100
O -1.310 1.876 2.413
H 3.022 -1.823 -2.088
H 2.499 -0.150 -1.687
H 2.415 -0.740 -3.375
H 0.363 -3.063 -0.216
H 0.577 -1.453 1.630
H 0.971 0.608 2.410
H 1.324 1.917 1.273
H -1.435 0.648 -0.622
H -3.837 1.583 0.358
H -3.235 2.495 2.862

CN(CCCl)C(=O)C[SiH3], C5H12ClNOSi

Harmonic vibrations (cm^-1): 41, 57, 76, 102, 121, 148, 172, 180, 241, 333, 428, 436, 500, 532, 543, 626, 664, 687, 752, 821, 878, 913, 938, 943, 964, 970, 1049, 1053, 1105, 1148, 1162, 1183, 1236, 1260, 1316, 1365, 1403, 1424, 1461, 1465, 1488, 1495, 1506, 1530, 1705, 2246, 2258, 2280, 3039, 3064, 3074, 3100, 3109, 3122, 3134, 3148, 3174
Zero-point energy: 104.6 kcal/mol
Entropy at 298.15 K (vibrations below 60 cm^-1 counted as 60): 451.8 J/(mol K)
Rotational constants (GHz): 2.552, 0.542, 0.504

21
CN(CCCl)C(=O)C[SiH3]
C -0.644 -0.792 -1.283
N -0.004 0.256 -0.504
C 0.390 1.495 -1.149
C -0.608 2.618 -0.957
Cl -2.180 2.221 -1.716
C 0.128 0.204 0.851
O 0.599 1.144 1.479
C -0.273 -1.070 1.547
Si 1.182 -2.254 1.694
H -0.482 -0.582 -2.336
H -1.720 -0.830 -1.114
H -0.206 -1.764 -1.062
H 0.532 1.298 -2.210
H 1.335 1.823 -0.717
H -0.254 3.532 -1.424
H -0.794 2.787 0.098
H -1.106 -1.577 1.062
H -0.575 -0.793 2.556
H 2.290 -1.601 2.409
H 0.752 -3.458 2.430
H 1.639 -2.655 0.347